A relaxed molecule, calculated positions (pm). Atoms in no particular order

25
C10H12FNO
H 129.8 -65.7 161.4
C 159.0 -39.5 59.4
C 190.1 145.2 -89.1
C -139.4 -15.9 57.3
H -80.4 44.1 124.9
H -329.2 59.5 128.6
C -277.9 -5.6 59.3
C -76.0 -100.6 -33.8
H 179.0 253.0 -99.0
H 211.1 280.3 134.1
H 187.5 144.0 244.1
F -484.5 -71.0 -29.7
O 123.5 -196.1 -115.0
N 145.7 104.4 43.3
C -291.2 -165.3 -123.2
H -102.4 -239.9 -193.4
C 223.2 172.8 145.4
C -350.8 -80.6 -31.1
H 330.5 149.0 139.0
H 129.2 97.3 -165.6
C -153.1 -174.8 -123.8
H 262.2 -74.0 43.3
H -352.8 -221.5 -191.9
C 71.9 -118.0 -37.5
H 295.3 118.7 -107.4

Bonds of each atom but hydrogen, with their lengths:
C2: H1 109.3, N14 145.4, H22 110.0, C24 152.1
C3: H9 108.8, N14 145.5, H20 108.9, H25 110.0
C4: H5 107.9, C7 138.9, C8 139.6
C7: C4 138.9, H6 108.0, C18 138.2
C8: C4 139.6, C21 139.8, C24 149.0
F12: C18 134.1
O13: C24 121.5
N14: C2 145.4, C3 145.5, C17 145.3
C15: C18 138.6, C21 138.4, H23 108.0
C17: H10 108.8, H11 108.8, N14 145.3, H19 110.1
C18: C7 138.2, F12 134.1, C15 138.6
C21: C8 139.8, C15 138.4, H16 107.9
C24: C2 152.1, C8 149.0, O13 121.5

Double bond: O13=C24
Aromatic bonds: C4:C7, C4:C8, C7:C18, C8:C21, C15:C18, C15:C21

SMILES: CN(C)CC(=O)c1ccc(F)cc1

Atoms in the order of the SMILES: C3, N14, C17, C2, C24, O13, C8, C4, C7, C18, F12, C15, C21